## Calculated reaction thermochemistry (isolated molecules, 298.15 K, machine-learned potential, ±0.04 eV)

reaction,type,ΔH (eV)
CS(=O)(=O)c1ccc(-c2ccco2)s1 + chlorine (ClCl) = O=S(=O)(CCl)c1ccc(-c2ccco2)s1 + hydrogen chloride (Cl),chlorination of a saturated carbon,-0.995